**Acidities (calculated, isolated molecules, 298.15 K, machine-learned potential, ±2 kJ/mol)**

**COc1csc(CN)n1**

| ion formed | atom | deprotonation enthalpy (kJ/mol) |
| --- | --- | --- |
| COc1csc(C[NH-])n1 | N | 1614 |

**COc1csc(CO)n1**

| ion formed | atom | deprotonation enthalpy (kJ/mol) |
| --- | --- | --- |
| COc1csc(C[O-])n1 | O | 1510 |